Relaxed molecules: calculated positions (Å); atoms in the order of the SMILES, hydrogens last

atom	x (Å)	y (Å)	z (Å)
C1	-3.365	-0.824	-0.212
C2	-2.094	-1.129	0.041
C3	-0.925	-0.445	-0.605
C4	-0.085	-1.422	-1.418
Cl5	0.775	-2.612	-0.389
C6	-0.113	0.310	0.451
C7	1.177	0.943	-0.044
Cl8	0.821	2.072	-1.413
C9	1.879	1.701	1.029
C10	3.104	1.391	1.448
H11	-4.175	-1.340	0.281
H12	-3.625	-0.046	-0.919
H13	-1.858	-1.911	0.755
H14	-1.306	0.279	-1.330
H15	0.678	-0.904	-1.994
H16	-0.712	-1.997	-2.092
H17	0.164	-0.378	1.253
H18	-0.746	1.083	0.890
H19	1.845	0.190	-0.458
H20	1.327	2.519	1.477
H21	3.660	0.579	1.000
H22	3.579	1.938	2.249

SMILES: C=C[C@H](CCl)C[C@@H](Cl)C=C

---

atom	x (Å)	y (Å)	z (Å)
O1	0.616	1.609	1.722
C2	-0.468	1.151	1.983
C3	-0.886	0.794	3.391
Br4	-0.366	-1.040	3.741
S5	-1.733	0.835	0.792
C6	-0.812	1.229	-0.720
C7	0.005	0.068	-1.205
C8	-0.580	-0.962	-1.936
C9	0.210	-2.022	-2.357
N10	1.519	-2.121	-2.102
C11	2.069	-1.130	-1.398
C12	1.365	-0.024	-0.931
H13	-1.961	0.848	3.530
H14	-0.355	1.420	4.098
H15	-1.569	1.509	-1.449
H16	-0.189	2.092	-0.497
H17	-1.635	-0.944	-2.176
H18	-0.224	-2.831	-2.931
H19	3.128	-1.222	-1.196
H20	1.864	0.743	-0.357

SMILES: O=C(CBr)SCc1ccncc1

---

atom	x (Å)	y (Å)	z (Å)
C1	-2.685	-1.400	-1.088
C2	-1.514	-1.154	-1.668
S3	-0.768	0.431	-1.517
O4	-0.301	0.811	-2.817
O5	-1.659	1.282	-0.783
C6	0.658	0.125	-0.501
C7	0.299	-0.245	0.928
S8	1.752	-0.516	1.963
C9	2.320	1.184	2.137
H10	-3.177	-2.354	-1.213
H11	-3.168	-0.636	-0.495
H12	-0.981	-1.856	-2.294
H13	1.247	-0.650	-0.990
H14	1.212	1.064	-0.558
H15	-0.329	0.526	1.372
H16	-0.255	-1.183	0.951
H17	3.159	1.164	2.828
H18	2.660	1.597	1.190
H19	1.532	1.807	2.554

SMILES: C=CS(=O)(=O)CCSC

---

atom	x (Å)	y (Å)	z (Å)
N1	-2.656	-2.083	-1.750
C2	-1.973	-1.092	-2.373
O3	-2.495	-0.101	-2.842
C4	-0.461	-1.345	-2.466
C5	0.286	-0.172	-3.086
C6	0.597	0.738	-1.892
C7	0.978	-0.235	-0.768
C8	0.833	0.276	0.634
C9	1.935	0.373	1.480
C10	1.800	0.849	2.778
C11	0.541	1.222	3.214
N12	0.385	1.723	4.585
O13	1.389	1.805	5.277
O14	-0.741	2.026	4.952
C15	-0.580	1.135	2.402
C16	-0.424	0.661	1.109
C17	0.105	-1.459	-1.053
O18	-0.127	-2.359	-0.282
H19	-3.629	-1.923	-1.561
H20	-2.151	-2.744	-1.182
H21	-0.322	-2.297	-2.980
H22	-0.313	0.328	-3.842
H23	1.212	-0.526	-3.541
H24	1.385	1.458	-2.095
H25	-0.301	1.291	-1.615
H26	2.009	-0.571	-0.927
H27	2.911	0.072	1.124
H28	2.643	0.932	3.446
H29	-1.544	1.433	2.785
H30	-1.291	0.587	0.466

SMILES: NC(=O)[C@H]1CC[C@@H](c2ccc([N+](=O)[O-])cc2)C1=O

---

atom	x (Å)	y (Å)	z (Å)
C1	-0.400	1.723	-0.130
N2	0.351	0.690	0.556
C3	1.362	1.143	1.492
C4	0.151	-0.629	0.400
O5	0.802	-1.515	0.939
C6	-1.034	-1.099	-0.442
O7	-2.154	-0.680	-0.276
C8	-0.720	-2.227	-1.394
Cl9	0.370	-1.571	-2.645
H10	-1.118	2.193	0.541
H11	-0.932	1.316	-0.982
H12	0.298	2.480	-0.487
H13	2.103	1.751	0.974
H14	1.841	0.276	1.934
H15	0.898	1.745	2.274
H16	-1.628	-2.574	-1.871
H17	-0.190	-3.024	-0.882

SMILES: CN(C)C(=O)C(=O)CCl

---

atom	x (Å)	y (Å)	z (Å)
C1	2.279	-0.116	1.196
C2	1.187	-0.327	0.461
C3	0.050	0.609	0.417
C4	-1.408	0.183	0.324
C5	-1.555	-0.992	-0.621
C6	-0.981	-0.339	-1.646
C7	-0.758	0.920	-0.834
H8	3.093	-0.827	1.206
H9	2.385	0.771	1.807
H10	1.108	-1.223	-0.140
H11	0.184	1.484	1.047
H12	-2.150	0.579	0.998
H13	-1.845	-2.019	-0.459
H14	-0.633	-0.641	-2.623
H15	-0.955	1.937	-1.134

SMILES: C=C[C@@H]1[C@@H]2C=C[C@H]12

---

atom	x (Å)	y (Å)	z (Å)
C1	-0.632	0.605	2.263
C2	0.150	0.665	1.183
C3	1.371	1.531	1.101
N4	-0.030	-0.050	-0.021
C5	-0.984	-0.911	-0.390
S6	-2.300	-1.459	0.433
N7	-0.844	-1.446	-1.689
N8	0.080	-1.200	-2.672
O9	-0.100	-1.802	-3.709
O10	0.997	-0.417	-2.442
H11	-1.506	-0.016	2.322
H12	-0.361	1.216	3.110
H13	2.262	0.930	0.920
H14	1.283	2.250	0.286
H15	1.505	2.077	2.030
H16	0.670	0.117	-0.735
H17	-1.561	-2.089	-1.989

SMILES: C=C(C)NC(=S)N[N+](=O)[O-]

---

atom	x (Å)	y (Å)	z (Å)
C1	-1.140	0.688	-2.955
C2	-0.039	1.084	-2.304
C3	0.942	2.044	-2.903
C4	0.260	0.589	-0.956
C5	-0.519	-0.234	-0.108
C6	0.234	-0.400	1.036
C7	-0.059	-1.150	2.255
C8	0.829	-1.286	3.249
C9	-1.423	-1.769	2.325
N10	1.376	0.305	0.826
N11	1.413	0.915	-0.369
H12	-1.357	1.058	-3.948
H13	-1.841	-0.008	-2.520
H14	1.022	2.943	-2.292
H15	1.938	1.603	-2.943
H16	0.635	2.322	-3.909
H17	-1.492	-0.646	-0.298
H18	1.821	-0.860	3.207
H19	0.576	-1.842	4.140
H20	-1.561	-2.486	1.515
H21	-2.199	-1.009	2.224
H22	-1.563	-2.286	3.272
H23	2.145	0.428	1.455

SMILES: C=C(C)c1cc(C(=C)C)[nH]n1